Relaxed molecules, computed positions (Å). Atoms in the order of the SMILES, hydrogens last

atom x y z
C1 0.212 -2.573 -0.897
S2 -1.177 -1.537 -0.432
O3 -1.504 -1.858 0.975
C4 -0.219 -0.009 -0.421
O5 0.891 0.028 0.469
C6 -0.278 0.816 0.778
C7 -0.064 2.302 0.711
O8 0.739 2.677 -0.384
H9 0.992 -2.448 -0.150
H10 -0.150 -3.598 -0.914
H11 0.559 -2.281 -1.887
H12 -0.065 0.435 -1.399
H13 -0.846 0.425 1.613
H14 0.373 2.637 1.657
H15 -1.025 2.800 0.592
H16 1.560 2.182 -0.310

Bonds of each atom but hydrogen, with their lengths:
C1: S2 1.794, H9 1.087, H10 1.087, H11 1.089
S2: C1 1.794, O3 1.480, C4 1.804
O3: S2 1.480
C4: S2 1.804, O5 1.423, C6 1.457, H12 1.085
O5: C4 1.423, C6 1.443
C6: C4 1.457, O5 1.443, C7 1.503, H13 1.083
C7: C6 1.503, O8 1.409, H14 1.095, H15 1.089
O8: C7 1.409, H16 0.962

Double bond: S2=O3

SMILES: C[S@@](=O)[C@@H]1O[C@H]1CO

atom x y z
C1 -2.634 -1.681 -2.608
C2 -2.086 -1.585 -1.539
C3 -1.421 -1.432 -0.244
C4 -1.187 0.018 0.073
C5 -0.027 0.613 0.386
C6 1.251 -0.087 0.442
N7 2.402 0.359 0.784
C8 2.519 1.714 1.185
F9 1.752 2.010 2.245
F10 2.196 2.572 0.206
F11 3.774 1.966 1.529
H12 -3.112 -1.774 -3.550
H13 -2.065 -1.857 0.531
H14 -0.502 -2.011 -0.239
H15 -2.078 0.635 0.041
H16 -0.037 1.671 0.604
H17 1.251 -1.131 0.151

Bonds of each atom but hydrogen, with their lengths:
C1: C2 1.205, H12 1.060
C2: C1 1.205, C3 1.464
C3: C2 1.464, C4 1.503, H13 1.094, H14 1.086
C4: C3 1.503, C5 1.341, H15 1.084
C5: C4 1.341, C6 1.458, H16 1.080
C6: C5 1.458, N7 1.281, H17 1.084
N7: C6 1.281, C8 1.418
C8: N7 1.418, F9 1.341, F10 1.341, F11 1.325
F9: C8 1.341
F10: C8 1.341
F11: C8 1.325

Double bonds: C4=C5, C6=N7
Triple bond: C1#C2

SMILES: C#CC/C=C\C=N/C(F)(F)F